# Reaction enthalpies from bond strengths, calculated (isolated molecules, 298.15 K, bond dissociation enthalpies in kJ/mol, machine-learned potential, ±2 kJ/mol)

C#CCC1NC1C(=C)C + Br → C#CBr + C=C(C)C1NC1C: ΔH 66.2 kJ/mol
  broken: C-C in C#CCC1NC1C(=C)C 516.3, Br-H in Br 364.7
  formed: C-Br in C#CBr 398.6, C-H in C=C(C)C1NC1C 416.2